# Isomers, calculated (isolated molecules, 298.15 K)

## C8H15O3PS (±0.2 kcal/mol)

isomer                            relative enthalpy (kcal/mol)
C=CO[C@@H](/C=C\P(C)C)S(C)(=O)=O  0.0
C=CO[C@@H](/C=C/P(C)C)S(C)(=O)=O  0.1

## C7H11BrO (±0.4 kcal/mol)

isomer                     relative enthalpy (kcal/mol)
C=CCC[C@@H](Br)C(C)=O      0.0
C=C(C)C[C@@H](Br)CC=O      2.8
C=C(C)[C@@H](CBr)CC=O      4.3
C=CC[C@@H](CBr)CC=O        6.2
O=C[C@@H](CBr)C1CCC1       11.5
CC#CC[C@@H](Br)CCO         24.5
Br[C@@H](CC1CC1)[C@H]1CO1  33.4
CC#CC[C@@H](Br)COC         34.7

## C20H28N2O2 (±0.3 kcal/mol)

isomer                                                relative enthalpy (kcal/mol)
C#C[C@@H](CCc1cccnc1)[C@]1(OC)CCCC[C@@H](NC(C)=O)C1   0.0
C#C[C@@H](CCc1cccnc1)[C@@]1(OC)CCCC[C@@H](NC(C)=O)C1  1.6
C#C[C@@H](CCc1cccnc1)[C@@]1(OC)CCCC[C@H](NC(C)=O)C1   3.5
C#C[C@@H](CCc1cccnc1)[C@]1(OC)CCCC[C@H](NC(C)=O)C1    5.2

## C16H25NO4S (±0.3 kcal/mol)

isomer                                         relative enthalpy (kcal/mol)
CSc1cc(OCC[C@@H](O)O[C@H]2CCCC[C@H]2O)ccc1N    0.0
CSc1cc(OCC[C@@H](O)O[C@@H]2CCCC[C@H]2O)ccc1N   0.5
CSc1cc(OCC[C@@H](O)O[C@@H]2CCCC[C@@H]2O)ccc1N  3.6

## C8H19P (±0.4 kcal/mol)

isomer                relative enthalpy (kcal/mol)
CP(C)CCC(C)(C)C       0.0
CC(C)CCCP(C)C         2.3
CC(C)[P@@H]CC(C)(C)C  6.1

## C8H13F3N2O (±0.6 kcal/mol)

isomer                               relative enthalpy (kcal/mol)
CC(=O)N[C@@H]1CCC[C@@H](C(F)(F)F)N1  0.0
CC(=O)[C@@]1(N)NCCC[C@@H]1C(F)(F)F   15.2
N[C@@H](C(=O)NCC1CCC1)C(F)(F)F       26.2

## C9H18O2Si (±0.2 kcal/mol)

isomer                          relative enthalpy (kcal/mol)
C=C[C@@H](OC/C=C\O)[Si](C)(C)C  0.0
C=C[C@@H](OC/C=C/O)[Si](C)(C)C  2.1

## C9H12N2O2 (±0.6 kcal/mol)

isomer                  relative enthalpy (kcal/mol)
COc1ccc(C/C(N)=N/O)cc1  0.0
NCC/C(=N\O)Oc1ccccc1    9.8
COc1ccc(/C(CN)=N/O)cc1  12.1
COCC/C(=N\O)c1ccncc1    15.7